**Reaction enthalpies from bond strengths, computed (gas phase, 298.15 K, bond dissociation enthalpies in kJ/mol, ±3 kJ/mol)**

CC(=O)Nc1ccc([N+](=O)[O-])cn1 + chloromethane, CCl -> nitromethane, C[N+](=O)[O-] + CC(=O)Nc1ccc(Cl)cn1
Broken: N-C in CC(=O)Nc1ccc([N+](=O)[O-])cn1 308.7, C-Cl in chloromethane, CCl 349.7
Formed: N-C in nitromethane, C[N+](=O)[O-] 253.2, C-Cl in CC(=O)Nc1ccc(Cl)cn1 407.1
ΔH = 658.4 - 660.3 = -1.9 kJ/mol